**Isomers, computed (gas phase, 298.15 K)**

**C9H9N3O3S (±0.7 kcal/mol)**

isomer: relative enthalpy (kcal/mol)
- CC(=O)c1c[nH]c2cnc(S(N)(=O)=O)cc12: 0.0
- COC(=O)[C@@](O)(c1ccsn1)c1cnc[nH]1: 3.5
- C=Cc1c(O)ccc2nc(S(N)(=O)=O)[nH]c12: 9.6
- CC(=O)c1cc2nn[nH]c2cc1S(C)(=O)=O: 28.5
- CS(=O)(=O)Cc1cccc(C(=O)N=[N+]=[N-])c1: 34.1
- COC(=O)c1noc(CNc2ccsc2)n1: 37.5

**C10H14O3 (±0.2 kcal/mol)**

- O=C(O)C[C@@H]1CCC=C[C@H]1[C@@H]1CO1: 0.0
- O=C(O)C[C@@H]1CCC=C[C@@H]1[C@H]1CO1: 0.3
- O=C(O)C[C@@H]1CCC=C[C@H]1[C@H]1CO1: 0.7
- O=C(O)C[C@@H]1CCC=C[C@@H]1[C@@H]1CO1: 1.6

**C4H5BrO (±0.16 kcal/mol)**

- CC(=O)/C=C/Br: 0.0
- CC(=O)/C=C\Br: 2.6

**C12H18O (±0.2 kcal/mol)**

- C#C/C=C\CO[C@@H](C=C)C(C)(C)C: 0.0
- C#C/C=C/CO[C@@H](C=C)C(C)(C)C: 0.4

**C4H3F3O2 (±0.19 kcal/mol)**

- O=C(O)/C=C/C(F)(F)F: 0.0
- O=C(O)/C=C\C(F)(F)F: 5.5

**C16H30N4SSi (±0.9 kcal/mol)**

- C[Si](C)(C)[C@@]12NCC[C@@H]1[C@@H](N)NC[C@@H]2CCCc1cscn1: 0.0
- CCn1nncc1N(C)[C@@]12CCCC[C@]1([Si](C)(C)C)SCC2: 22.4

**C12H15NO2 (±0.7 kcal/mol)**

- CC[C@@H](NC(=O)c1ccccc1)C(C)=O: 0.0
- CC(C)[C@@H](C=O)NC(=O)c1ccccc1: 6.5
- Cc1ccc(N(C(=O)O)C2CCC2)cc1: 14.6
- O=C(N[C@@H](CO)C1CC1)c1ccccc1: 25.9
- CO[C@@H](NC(=O)c1ccccc1)C1CC1: 32.7

**C10H20N2O2 (±0.6 kcal/mol)**

- COC(=O)N1CCN(C(C)(C)C)CC1: 0.0
- CC(C)CNC(=O)[C@@H](C=O)CN(C)C: 5.9
- CC(=O)ON1CCN(C(C)(C)C)CC1: 35.2